Calculated geometry and vibrations (gas phase, Å, at the energy minimum):

C=C/C=C(\C(=O)C(=O)O)[C@@H]1CO1, C8H8O4:

Vibrational wavenumbers, cm⁻¹: 33, 63, 83, 106, 159, 172, 185, 246, 285, 343, 351, 406, 441, 520, 544, 623, 663, 672, 742, 755, 840, 858, 901, 950, 966, 970, 1003, 1033, 1084, 1104, 1146, 1166, 1179, 1222, 1252, 1297, 1322, 1349, 1412, 1443, 1461, 1527, 1615, 1658, 1713, 1839, 3116, 3149, 3158, 3164, 3218, 3223, 3250, 3635
Zero-point energy: 93.8 kcal/mol
Entropy at 298.15 K (vibrations below 60 cm^-1 counted as 60): 448.4 J/(mol K)
Rotational constants (GHz): 1.121, 0.779, 0.482

20
C=C/C=C(\C(=O)C(=O)O)[C@@H]1CO1 C8H8O4
C 0.3550 1.9053 -2.9081
C 0.5911 1.4773 -1.6590
C -0.3470 0.5943 -0.9999
C -0.2774 0.0609 0.2434
C 0.8173 0.3914 1.1672
O 1.5106 1.3936 1.1017
C 1.1604 -0.5893 2.3098
O 0.6261 -1.6505 2.4694
O 2.1352 -0.1260 3.0851
C -1.3408 -0.8900 0.6892
C -1.5189 -2.1905 0.0487
O -2.4022 -1.0990 -0.2392
H -0.5428 1.6139 -3.4372
H 1.0481 2.5562 -3.4196
H 1.4800 1.7894 -1.1337
H -1.2054 0.2885 -1.5886
H 2.3907 0.7338 2.7078
H -1.6670 -0.7958 1.7166
H -0.8529 -2.4593 -0.7617
H -1.9602 -3.0040 0.6080

CSCNCC#N, C4H8N2S:

Vibrational wavenumbers, cm⁻¹: 45, 74, 136, 147, 191, 246, 351, 359, 450, 592, 680, 739, 790, 898, 904, 935, 980, 1016, 1075, 1158, 1249, 1302, 1340, 1359, 1369, 1472, 1474, 1486, 1495, 1496, 2283, 3006, 3050, 3078, 3098, 3130, 3140, 3157, 3533
Zero-point energy: 76.2 kcal/mol
Entropy at 298.15 K (vibrations below 60 cm^-1 counted as 60): 384.6 J/(mol K)
Rotational constants (GHz): 5.096, 1.096, 1.020

15
CSCNCC#N C4H8N2S
C 0.6300 -1.4741 -1.9148
S 0.9900 -1.4817 -0.1506
C 0.9582 0.2943 0.1458
N -0.3616 0.8695 -0.0672
C -1.3281 0.5165 0.9543
C -0.9408 0.9522 2.3133
N -0.5845 1.3167 3.3516
H -0.3018 -0.9488 -2.1041
H 1.4421 -1.0072 -2.4681
H 0.5343 -2.5107 -2.2269
H 1.6518 0.7829 -0.5365
H 1.3305 0.4230 1.1683
H -0.2834 1.8754 -0.1407
H -1.4450 -0.5661 0.9653
H -2.2915 0.9581 0.7104

CC(=O)CCC(=O)C(=O)CCl, C7H9ClO3:

Vibrational wavenumbers, cm⁻¹: 30, 40, 63, 74, 103, 110, 148, 208, 234, 262, 317, 352, 421, 468, 534, 570, 606, 700, 766, 777, 814, 878, 919, 949, 967, 996, 1036, 1088, 1173, 1187, 1206, 1239, 1250, 1336, 1380, 1390, 1408, 1450, 1454, 1473, 1482, 1486, 1757, 1762, 1791, 3044, 3049, 3072, 3087, 3094, 3118, 3141, 3148, 3167
Zero-point energy: 95.2 kcal/mol
Entropy at 298.15 K (vibrations below 60 cm^-1 counted as 60): 470.5 J/(mol K)
Rotational constants (GHz): 1.771, 0.493, 0.448

20
CC(=O)CCC(=O)C(=O)CCl C7H9ClO3
C -0.6226 0.3432 2.9511
C -0.2578 -0.0075 1.5375
O -1.0985 -0.1858 0.6789
C 1.2138 -0.1060 1.2032
C 1.4158 -0.6767 -0.1923
C 0.6958 0.1928 -1.1918
O 0.8720 1.3888 -1.2701
C -0.2699 -0.4917 -2.1620
O -0.1161 -1.6466 -2.4648
C -1.3577 0.4155 -2.6811
Cl -2.3690 -0.3675 -3.8921
H -0.2282 -0.4094 3.6335
H -1.7009 0.4080 3.0530
H -0.1650 1.2951 3.2218
H 1.6316 0.9021 1.2677
H 1.7218 -0.7047 1.9602
H 2.4757 -0.6765 -0.4475
H 1.0460 -1.6963 -0.2618
H -1.9772 0.7142 -1.8371
H -0.9093 1.3090 -3.1064

c1ccc2c(c1)CCN[C@@H](SCC1CCC1)C2, C15H21NS:

Vibrational wavenumbers, cm⁻¹: 34, 38, 41, 77, 109, 130, 133, 179, 189, 237, 286, 295, 308, 346, 360, 398, 404, 464, 468, 516, 531, 586, 606, 619, 727, 739, 747, 765, 777, 783, 792, 815, 846, 861, 881, 902, 909, 913, 938, 960, 961, 982, 985, 997, 1021, 1042, 1066, 1071, 1105, 1111, 1121, 1136, 1174, 1176, 1198, 1200, 1215, 1220, 1222, 1239, 1250, 1255, 1257, 1264, 1270, 1284, 1293, 1298, 1321, 1336, 1349, 1358, 1376, 1386, 1406, 1472, 1473, 1482, 1486, 1490, 1491, 1494, 1502, 1517, 1531, 1629, 1653, 2957, 2958, 3032, 3034, 3043, 3050, 3052, 3068, 3070, 3078, 3088, 3101, 3102, 3114, 3120, 3133, 3168, 3171, 3189, 3204, 3521
Zero-point energy: 208.9 kcal/mol
Entropy at 298.15 K (vibrations below 60 cm^-1 counted as 60): 528.3 J/(mol K)
Rotational constants (GHz): 0.765, 0.218, 0.195

38
c1ccc2c(c1)CCN[C@@H](SCC1CCC1)C2 C15H21NS
C 4.4031 0.7096 -2.0496
C 4.2964 0.9747 -0.6914
C 3.0621 0.8488 -0.0628
C 1.9251 0.4604 -0.7699
C 2.0324 0.1969 -2.1425
C 3.2729 0.3254 -2.7636
C 0.8211 -0.1841 -2.9474
C -0.2634 0.8908 -2.9520
N -1.1021 0.8558 -1.7564
C -0.4745 1.3033 -0.5207
S -1.7737 1.5655 0.7210
C -2.4545 -0.1103 0.8932
C -1.9170 -0.8721 2.0821
C -2.2449 -0.3586 3.5016
C -2.4073 -1.8298 3.9445
C -2.6092 -2.2041 2.4602
C 0.6106 0.3302 -0.0454
H 5.3555 0.8017 -2.5521
H 5.1650 1.2748 -0.1223
H 2.9774 1.0519 0.9973
H 3.3519 0.1206 -3.8239
H 0.3783 -1.1096 -2.5699
H 1.1331 -0.3691 -3.9757
H -0.9301 0.7143 -3.7960
H 0.2116 1.8710 -3.1024
H -1.9178 1.4356 -1.9088
H -0.0256 2.3033 -0.6122
H -2.2774 -0.6295 -0.0493
H -3.5330 0.0175 1.0003
H -0.8417 -1.0271 1.9863
H -3.2045 0.1612 3.5045
H -1.5059 0.2580 4.0069
H -3.2071 -2.0666 4.6417
H -1.4707 -2.2312 4.3280
H -3.6653 -2.1745 2.1883
H -2.1725 -3.1307 2.0942
H 0.2169 -0.6846 -0.1498
H 0.7846 0.5108 1.0142

O=[N+]([O-])CSCF, C2H4FNO2S:

Vibrational wavenumbers, cm⁻¹: 37, 64, 122, 201, 276, 404, 465, 605, 725, 748, 816, 900, 927, 1004, 1044, 1211, 1274, 1299, 1362, 1400, 1453, 1487, 1615, 3085, 3112, 3160, 3196
Zero-point energy: 45.7 kcal/mol
Entropy at 298.15 K (vibrations below 60 cm^-1 counted as 60): 367.0 J/(mol K)
Rotational constants (GHz): 4.196, 1.353, 1.160

11
O=[N+]([O-])CSCF C2H4FNO2S
O 0.3723 1.8441 2.0452
N 0.0648 0.8019 1.4950
O 0.3070 -0.3238 1.9080
C -0.6498 0.8944 0.1837
S 0.4668 0.6159 -1.1884
C 0.5293 -1.1720 -1.1608
F -0.6717 -1.7251 -1.5516
H -1.0376 1.9034 0.1074
H -1.4411 0.1518 0.1955
H 1.3002 -1.4602 -1.8722
H 0.7598 -1.5303 -0.1617

C#Cc1c(CNc2cnno2)cncc1C(=O)C(N)=O, C12H9N5O3:

Vibrational wavenumbers, cm⁻¹: 21, 32, 44, 52, 53, 68, 127, 135, 144, 160, 203, 251, 264, 312, 324, 339, 356, 370, 396, 418, 456, 474, 512, 548, 567, 574, 594, 604, 627, 648, 651, 663, 668, 695, 722, 734, 745, 780, 797, 832, 879, 934, 955, 972, 992, 1037, 1084, 1102, 1112, 1129, 1172, 1225, 1233, 1273, 1296, 1307, 1316, 1385, 1399, 1404, 1450, 1465, 1486, 1500, 1503, 1594, 1604, 1616, 1636, 1735, 1777, 2160, 3081, 3135, 3173, 3218, 3300, 3453, 3598, 3599, 3741
Zero-point energy: 128.7 kcal/mol
Entropy at 298.15 K (vibrations below 60 cm^-1 counted as 60): 573.7 J/(mol K)
Rotational constants (GHz): 0.691, 0.191, 0.177

29
C#Cc1c(CNc2cnno2)cncc1C(=O)C(N)=O C12H9N5O3
C -1.9494 -1.6509 1.5327
C -1.3096 -0.7610 1.0261
C -0.6115 0.2776 0.3322
C -0.7265 0.3592 -1.0605
C -1.5340 -0.6477 -1.8384
N -0.9479 -1.9843 -1.8468
C 0.2433 -2.1718 -2.4828
C 1.2113 -3.1336 -2.3524
N 2.1507 -2.8633 -3.3053
N 1.8757 -1.8601 -3.9834
O 0.5685 -1.3410 -3.4546
C -0.0491 1.3851 -1.7127
N 0.6876 2.3124 -1.1006
C 0.7689 2.2440 0.2269
C 0.1559 1.2497 0.9937
C 0.3768 1.1755 2.4584
O 0.4259 0.1240 3.0608
C 0.5330 2.4916 3.2455
N 0.9422 2.2768 4.5084
O 0.2905 3.5756 2.7538
H -2.4920 -2.4204 2.0251
H -2.5305 -0.7421 -1.4113
H -1.6380 -0.3149 -2.8684
H -1.0166 -2.4683 -0.9657
H 1.2896 -3.9625 -1.6768
H -0.1065 1.4544 -2.7923
H 1.3573 3.0087 0.7108
H 1.0266 1.3328 4.8398
H 1.0077 3.0544 5.1379